## Isomers (computed, gas phase, 298.15 K)

### C9H10F3NO (±1 kJ/mol)

isomer: relative enthalpy (kJ/mol)
- CN(/C=C/c1ccco1)CC(F)(F)F: 0
- CN(/C=C\c1ccco1)CC(F)(F)F: 20

### C9H7NOS (±2 kJ/mol)

- Oc1ccc2ccc(S)cc2n1: 0
- CC(=O)c1cccc2cnsc12: 34
- O=Cc1cc2cccc(S)c2[nH]1: 44
- O=Cc1ccc2c(S)c[nH]c2c1: 55
- N#Cc1ccc(CC(=O)S)cc1: 64

### C4H7ClO2Si (±1.5 kJ/mol)

- O=C(/C=C(\O)Cl)C[SiH3]: 0
- O=C([SiH3])CCC(=O)Cl: 19
- O=C(C[SiH3])C(=O)CCl: 31
- O=C(/C=C\[SiH3])OCCl: 37

### C5H7F4N (±1.9 kJ/mol)

- F[C@@H]1CCN(C(F)(F)F)C1: 0
- CN(/C=C/C(F)(F)F)CF: 58

### C7H7FO (±0.8 kJ/mol)

- C#C[C@@H](C=O)/C=C/CF: 0
- C#C[C@@H](C=O)/C=C\CF: 8

### C11H19NO (±1 kJ/mol)

- C1CC[C@@H]2[C@@H](C1)CC[C@@H]1OCN[C@H]21: 0
- C1CC[C@@H]2[C@H](C1)CC[C@@H]1OCN[C@@H]21: 7
- C1CC[C@@H]2[C@H](C1)CC[C@@H]1OCN[C@H]21: 17
- C1CC[C@@H]2[C@@H](C1)CC[C@H]1OCN[C@H]21: 30